# Reaction thermochemistry (computed, isolated molecules, 298.15 K, ±3 kJ/mol)

| reaction | type | reaction enthalpy (kJ/mol) |
| --- | --- | --- |
| CCCCc1ccc(Cl)c(F)c1 + Cl (hydrogen chloride) = CCCCc1cccc(F)c1 + ClCl (chlorine) | reverse of the chlorination of the aromatic ring | 111.9 |
| CCCCc1cc(F)cc(Cl)c1 + Cl (hydrogen chloride) = CCCCc1cccc(F)c1 + ClCl (chlorine) | reverse of the chlorination of the aromatic ring | 121.3 |
| CC(=O)c1nc2ccc(C(=O)O)c([N+](=O)[O-])c2[nH]1 + O (water) = CC(=O)c1nc2ccc(C(=O)O)cc2[nH]1 + O[N+](=O)[O-] (nitric acid) | reverse of the nitration of the aromatic ring with nitric acid | 94.8 |
| CC(O)c1nc2ccc(C(=O)O)cc2[nH]1 = CC(=O)c1nc2ccc(C(=O)O)cc2[nH]1 + [H][H] (hydrogen) | reverse of the hydrogenation of the C=O bond | 53.7 |
| O=C1NC(=O)C(c2ccncc2Cl)C1CO + Cl (hydrogen chloride) = O=C1NC(=O)C(c2ccncc2)C1CO + ClCl (chlorine) | reverse of the chlorination of the aromatic ring | 123.0 |
| O=C1NC(=O)C(Cl)(CO)C1c1ccncc1 + Cl (hydrogen chloride) = O=C1NC(=O)C(c2ccncc2)C1CO + ClCl (chlorine) | reverse of the chlorination of a saturated carbon | 113.2 |
| COc1ccc2c([N+](=O)[O-])coc2c1 + O (water) = COc1ccc2ccoc2c1 + O[N+](=O)[O-] (nitric acid) | reverse of the nitration of the aromatic ring with nitric acid | 115.9 |
| ClCOc1ccc2ccoc2c1 + Cl (hydrogen chloride) = COc1ccc2ccoc2c1 + ClCl (chlorine) | reverse of the chlorination of a saturated carbon | 125.8 |
| CC(Br)c1cncc(N(C)C)c1 = C=Cc1cncc(N(C)C)c1 + Br (hydrogen bromide) | reverse of the addition of hydrogen bromide to the C=C bond | 69.5 |
| C=C (ethylene) + Cc1cncc(N(C)C)c1 = C=Cc1cncc(N(C)C)c1 + C (methane) | reverse of the exchange of groups with methane | -28.8 |
| CC1CCN(C)C(=O)C1 + CN (methylamine) = CN1CCC(CN)CC1=O + C (methane) | reverse of the exchange of groups with methane | -19.4 |
| NCC1CCN(CCl)C(=O)C1 + Cl (hydrogen chloride) = CN1CCC(CN)CC1=O + ClCl (chlorine) | reverse of the chlorination of a saturated carbon | 126.2 |